Computed positions (Å), a relaxed molecule. Atoms in no particular order

17
C6H8N2O
C -0.277 -1.455 -0.582
N 2.955 -0.378 -0.355
H -1.217 0.765 1.915
H 1.211 -2.731 0.593
H -1.849 1.878 -0.268
H 0.412 0.465 1.276
H -0.817 -2.324 -0.951
C -0.826 1.632 -0.008
C 1.054 -1.867 -0.029
C -1.147 -0.778 0.469
O -2.192 -1.266 0.832
H 1.212 2.047 -0.363
H -0.128 -0.760 -1.410
C -0.644 0.548 1.016
N 2.078 -1.088 -0.187
C 0.180 2.271 -0.605
H -0.005 3.038 -1.342

Bonds of each atom but hydrogen, with their lengths:
C1: H7 1.088, C9 1.499, C10 1.523, H13 1.091
N2: N15 1.141
C8: H5 1.084, C14 1.502, C16 1.333
C9: C1 1.499, H4 1.076, N15 1.296
C10: C1 1.523, O11 1.209, C14 1.520
O11: C10 1.209
C14: H3 1.088, H6 1.091, C8 1.502, C10 1.520
N15: N2 1.141, C9 1.296
C16: C8 1.333, H12 1.083, H17 1.080

Double bonds: N2=N15, C8=C16, C9=N15, C10=O11

SMILES: C=CCC(=O)CC=[N+]=[N-]

Atoms in the order of the SMILES: C16, C8, C14, C10, O11, C1, C9, N15, N2